Calculated geometry (isolated molecules, Å, at the energy minimum):

O=C(O)[C@@H]1C[C@@H]2NCN([C@@H](O)N3CCCCC3)[C@@H]2C1, C13H23N3O3

42
C13H23N3O3
O 1.53 0.98 -2.76
C 2.38 2.36 -0.95
C -0.33 0.00 1.41
H 2.43 3.00 1.09
C -3.59 -2.12 -0.41
C -1.93 -0.24 -0.42
C 1.39 1.90 -1.99
H -4.64 -2.39 -0.50
O 0.30 2.68 -2.02
H 2.39 -0.59 -1.50
C 3.58 1.41 -0.80
H 1.99 0.85 2.01
H -4.01 -0.06 0.07
H 1.51 -1.78 1.00
H 3.92 1.00 -1.75
H -0.99 -2.65 0.40
H 0.69 -1.73 -0.58
N 0.74 0.12 0.45
C 1.34 -1.17 0.09
C -3.05 -2.53 0.96
H -3.65 -2.06 1.75
H 0.77 2.76 0.51
H -1.51 1.25 2.23
C -1.60 -2.09 1.12
H 3.88 0.02 0.85
H -1.79 0.84 -0.50
C 1.79 2.38 0.46
N -1.51 -0.65 0.92
H -0.26 2.33 -2.72
O -0.65 1.32 1.79
H -3.04 -2.67 -1.18
H 4.40 1.97 -0.35
C 1.88 0.93 0.92
C 3.10 0.32 0.16
N 2.59 -0.87 -0.55
H 0.01 -0.57 2.29
H 2.68 3.36 -1.26
H -1.31 -0.71 -1.19
H -3.69 -0.35 -1.64
H -1.24 -2.33 2.12
C -3.39 -0.62 -0.63
H -3.12 -3.61 1.09

Rotational constants (GHz): 0.691, 0.259, 0.241

O=C(O)[C@@H]1C[C@@H]2NCN([C@H](O)N3CCCCC3)[C@@H]2C1, C13H23N3O3

42
C13H23N3O3
H -2.11 -1.18 -1.39
H -0.00 2.03 0.13
C -0.11 0.44 3.90
N 1.43 -1.23 -1.34
N 0.86 0.89 1.69
H 2.60 2.03 1.63
C -1.56 -1.05 -3.46
C -0.21 -1.73 -3.24
H -1.03 0.05 1.98
C -2.64 -2.03 -3.82
H -1.06 0.38 4.44
H -0.93 1.76 2.40
H -0.21 -2.07 -0.24
N -0.18 0.01 -0.25
O -3.33 -1.66 -4.93
H 1.18 2.91 2.21
H 0.35 -0.54 3.93
C 0.52 -1.26 -0.18
H 0.28 -2.03 -4.16
C -0.46 0.17 -1.68
H 2.14 0.48 -0.68
H -0.37 1.22 -1.95
C 1.71 1.94 2.25
H 1.22 -0.09 -3.10
C 0.60 1.12 0.28
C 0.60 -0.70 -2.44
C -0.39 0.80 2.45
H 1.08 -1.34 0.75
H 0.30 2.43 4.61
O 1.80 1.35 -0.42
H -2.60 0.35 -2.11
H 2.70 2.42 4.08
C 0.82 1.47 4.54
H -1.49 -0.29 -4.23
H 1.80 -2.15 -1.56
H -4.00 -2.34 -5.07
C -1.82 -0.40 -2.09
C 2.07 1.63 3.69
H 2.65 0.70 3.70
H 1.08 1.17 5.56
O -2.90 -3.04 -3.21
H -0.38 -2.63 -2.63

Rotational constants (GHz): 1.002, 0.165, 0.155

N[C@@H]1C[C@@H](OCc2c[nH]nn2)[C@H](NC(=O)Nc2ncno2)S1, C10H14N8O3S

36
C10H14N8O3S
H -1.72 -0.95 0.15
N 2.48 2.65 2.83
H 3.66 1.86 -1.09
N -0.78 -0.70 0.43
N 2.86 3.40 0.88
C -0.86 1.33 -2.53
H 3.22 0.31 -0.34
C 0.06 0.13 -2.43
N -1.91 1.15 -3.50
O 1.00 -1.23 1.76
H 0.71 0.07 -3.30
H -2.55 0.42 -3.20
C 2.51 1.55 2.05
H -4.86 -3.27 0.19
C 2.90 1.34 -0.51
H -2.44 1.99 -3.64
N -2.89 -2.50 0.62
H 0.28 1.06 0.80
C -2.03 -3.05 1.43
N 2.69 3.77 2.12
C 2.75 2.05 0.79
H 2.34 2.71 3.82
C -0.18 0.54 -0.04
C -3.94 -3.39 0.72
H -0.29 2.22 -2.80
H -0.25 -3.17 2.41
H -0.55 -0.78 -2.39
N -0.78 -2.62 1.75
C -0.12 -1.46 1.31
N -3.75 -4.40 1.52
C 0.85 0.27 -1.16
H 2.34 0.55 2.41
S -1.45 1.60 -0.79
H 1.41 -0.64 -0.90
O -2.44 -4.17 2.00
O 1.74 1.35 -1.33

Rotational constants (GHz): 0.378, 0.162, 0.127

N[C@@H]1C[C@H](OCc2c[nH]nn2)[C@@H](NC(=O)Nc2ncno2)S1, C10H14N8O3S

36
C10H14N8O3S
H 4.94 1.23 0.98
S -2.86 0.12 0.40
C -0.27 0.17 1.10
H 2.72 1.63 -0.29
N 4.05 1.46 1.38
H -0.73 -1.91 1.01
C 0.57 2.30 1.78
C -1.17 0.55 -0.08
N 0.54 -0.51 -3.17
H -2.93 -1.76 1.87
C -1.34 -3.19 -4.10
N 3.96 1.59 2.72
O 0.36 -2.12 -4.78
H 0.31 2.72 0.81
N -0.49 -3.22 -5.08
O -0.27 1.18 2.09
N -0.79 -0.18 -1.29
C 2.02 1.97 1.81
N -1.17 -2.19 -3.18
C -0.87 -1.09 1.71
H 1.33 -0.17 -3.69
C 2.87 1.69 0.77
N -2.63 -0.20 3.18
H 0.75 -0.01 0.74
H 0.35 3.03 2.56
C -0.12 -1.59 -3.66
C 0.26 0.23 -2.01
H -2.11 0.66 3.24
C -2.36 -0.84 1.92
H -1.10 1.61 -0.29
N 2.72 1.89 2.98
O 0.99 1.17 -1.73
H -3.61 0.00 3.28
H -0.40 -1.33 2.66
H -2.14 -3.91 -4.04
H -1.36 -0.95 -1.61

Rotational constants (GHz): 0.348, 0.166, 0.123